Calculated conformers of CP(C)C[C@@H](O)Br (isolated molecules, atoms numbered as in the SMILES, hydrogens last, from a machine-learned potential, ±0.4 kJ/mol):

conformer	shape	relative energy (kJ/mol)
1	C1-P2-C4-C5 -105°; P2-C4-C5-O6 -53°; C4-C5-O6-H17 47°	0.00
2	C1-P2-C4-C5 -89°; P2-C4-C5-O6 65°; C4-C5-O6-H17 -177°	2.51
3	C1-P2-C4-C5 -159°; P2-C4-C5-O6 173°; C4-C5-O6-H17 -179°	6.55
4	C1-P2-C4-C5 164°; P2-C4-C5-O6 49°; C4-C5-O6-H17 42°	8.20
5	C1-P2-C4-C5 -50°; P2-C4-C5-O6 75°; C4-C5-O6-H17 180°	9.85

17
CP(C)C[C@@H](O)Br conformer 1, 0.00 kJ/mol
C 0.841 -1.782 0.113
P -0.033 -0.331 0.809
C -1.745 -0.989 0.822
C -0.176 0.773 -0.675
C 0.797 1.936 -0.641
O 0.736 2.673 0.514
Br 2.650 1.237 -0.937
H 1.879 -1.525 -0.083
H 0.374 -2.125 -0.812
H 0.815 -2.589 0.845
H -1.812 -1.794 1.552
H -2.439 -0.204 1.120
H -2.039 -1.374 -0.155
H -1.178 1.211 -0.648
H -0.071 0.214 -1.605
H 0.670 2.615 -1.476
H 0.732 2.053 1.257

17
CP(C)C[C@@H](O)Br conformer 2, 2.51 kJ/mol
C 0.606 1.529 0.919
P -0.380 -0.013 1.039
C 0.856 -1.076 1.886
C -0.148 -0.701 -0.670
C -1.200 -0.201 -1.620
O -1.067 1.167 -1.777
Br -1.005 -1.114 -3.380
H 0.089 2.241 0.281
H 1.600 1.340 0.512
H 0.706 1.961 1.915
H 1.002 -0.711 2.902
H 0.488 -2.099 1.946
H 1.818 -1.071 1.370
H -0.235 -1.784 -0.596
H 0.843 -0.462 -1.062
H -2.204 -0.489 -1.315
H -1.769 1.485 -2.349

17
CP(C)C[C@@H](O)Br conformer 3, 6.55 kJ/mol
C 0.270 -1.671 -1.549
P -0.305 -1.072 0.091
C -1.949 -0.443 -0.427
C 0.695 0.488 0.133
C 0.905 1.059 1.509
O 1.783 2.123 1.425
Br -0.824 1.667 2.287
H 0.189 -0.898 -2.315
H 1.306 -2.000 -1.484
H -0.336 -2.525 -1.848
H -1.870 0.241 -1.273
H -2.437 0.065 0.400
H -2.564 -1.295 -0.718
H 0.287 1.257 -0.526
H 1.691 0.228 -0.238
H 1.223 0.304 2.225
H 1.934 2.473 2.307

17
CP(C)C[C@@H](O)Br conformer 4, 8.20 kJ/mol
C -0.704 -1.574 1.502
P -0.980 -0.070 0.485
C -1.134 -0.851 -1.169
C 0.793 0.481 0.393
C 1.020 1.502 -0.698
O 0.133 2.554 -0.700
Br 2.898 2.159 -0.547
H 0.051 -2.231 1.068
H -0.388 -1.282 2.503
H -1.641 -2.122 1.594
H -0.293 -1.510 -1.392
H -1.205 -0.083 -1.938
H -2.054 -1.433 -1.199
H 1.455 -0.371 0.224
H 1.059 0.916 1.359
H 1.001 1.067 -1.691
H -0.009 2.848 0.205